Computed reaction thermochemistry (gas phase, 298.15 K, from a machine-learned potential, ±0.03 eV)

| reaction | type | reaction enthalpy (eV) | Gibbs energy of reaction (eV) |
| --- | --- | --- | --- |
| CC(=O)Nc1coc(C(F)(F)F)n1 + nitric acid (O[N+](=O)[O-]) -> CC(=O)Nc1nc(C(F)(F)F)oc1[N+](=O)[O-] + water (O) | nitration of the aromatic ring with nitric acid | -0.800 | -0.709 |
| CC(=O)Nc1coc(C(F)(F)F)n1 + water (O) -> acetic acid (CC(=O)O) + Nc1coc(C(F)(F)F)n1 | hydrolysis of the C(=O)-N bond | 0.189 | 0.119 |
| CC(=O)Nc1coc(C(F)(F)F)n1 + chlorine (ClCl) -> O=C(CCl)Nc1coc(C(F)(F)F)n1 + hydrogen chloride (Cl) | chlorination of a saturated carbon | -1.123 | -1.075 |
| CC(=O)Nc1coc(C(F)(F)F)n1 + chlorine (ClCl) -> CC(=O)Nc1nc(C(F)(F)F)oc1Cl + hydrogen chloride (Cl) | chlorination of the aromatic ring | -0.867 | -0.850 |
| CC(=O)Nc1coc(C(N)=O)n1 + methane (C) -> CC(=O)Nc1coc(C)n1 + formamide (NC=O) | exchange of groups with methane | 0.169 | 0.058 |
| CC(=O)Nc1coc(C(N)=O)n1 + water (O) -> acetic acid (CC(=O)O) + NC(=O)c1nc(N)co1 | hydrolysis of the C(=O)-N bond | 0.180 | 0.112 |
| CC(=O)Nc1coc(C(N)=O)n1 + chlorine (ClCl) -> CC(=O)Nc1nc(C(N)=O)oc1Cl + hydrogen chloride (Cl) | chlorination of the aromatic ring | -0.892 | -0.875 |
| CC(=O)Nc1coc(C(N)=O)n1 + chlorine (ClCl) -> NC(=O)c1nc(NC(=O)CCl)co1 + hydrogen chloride (Cl) | chlorination of a saturated carbon | -1.137 | -1.088 |
| CC(=O)Nc1coc(CN)n1 + chlorine (ClCl) -> NCc1nc(NC(=O)CCl)co1 + hydrogen chloride (Cl) | chlorination of a saturated carbon | -1.142 | -1.097 |
| CC(=O)Nc1coc(CN)n1 + methane (C) -> ethane (CC) + NCc1nc(NC=O)co1 | exchange of groups with methane | 0.394 | 0.388 |
| CC(=O)Nc1coc(CN)n1 + chlorine (ClCl) -> CC(=O)Nc1nc(CN)oc1Cl + hydrogen chloride (Cl) | chlorination of the aromatic ring | -0.905 | -0.892 |
| CC(=O)Nc1coc(CN)n1 + nitric acid (O[N+](=O)[O-]) -> CC(=O)Nc1nc(CN)oc1[N+](=O)[O-] + water (O) | nitration of the aromatic ring with nitric acid | -0.966 | -0.874 |